Conformers, computed (isolated molecules, atoms numbered as in the SMILES, hydrogens last, machine-learned potential, ±0.4 kJ/mol)

Nc1ccc([C@@H]2C=C[C@@H](C=O)C=C2)cc1

conformer	shape	ΔE (kJ/mol)
1	H16-N1-C2-C3 27°; C4-C5-C6-C7 62°; C8-C9-C10-O11 -118°	0.00
2	H16-N1-C2-C3 -156°; C4-C5-C6-C7 -113°; C8-C9-C10-O11 132°	4.29

C1CS[C@H]2CCCNC[C@H]2C1

conformer	shape	ΔE (kJ/mol)
1	C5 on C4 axial; C9 on C10 equatorial	0.00
2	C5 on C4 equatorial; C9 on C10 axial	10.14
3	differs in other angles	17.63
4	differs in other angles	21.61
5	differs in other angles	27.14

C1CS[C@H]2CCCNC[C@@H]2C1

conformer	shape	ΔE (kJ/mol)
1	C5 on C4 equatorial; C9 on C10 equatorial	0.00
2	C5 on C4 equatorial; C9 on C10 equatorial	3.91
3	C5 on C4 equatorial; C9 on C10 equatorial	5.96
4	differs in other angles	13.13
5	differs in other angles	26.96

COC[C@H](C)O/N=C/c1nsc(CNO)n1

conformer	shape	ΔE (kJ/mol)
1	C1-O2-C3-C4 180°; O2-C3-C4-C5 -62°; C3-C4-O6-N7 -167°; C4-O6-N7-C8 -176°; N7-C8-C9-N10 -179°	0.00
2	C1-O2-C3-C4 179°; O2-C3-C4-C5 -67°; C3-C4-O6-N7 62°; C4-O6-N7-C8 178°; N7-C8-C9-N10 178°	4.20
3	C1-O2-C3-C4 178°; O2-C3-C4-C5 51°; C3-C4-O6-N7 -164°; C4-O6-N7-C8 -174°; N7-C8-C9-N10 -176°; hydrogen bond O15-H···N16 2.05 Å	6.59
4	C1-O2-C3-C4 -83°; O2-C3-C4-C5 -66°; C3-C4-O6-N7 -74°; C4-O6-N7-C8 178°; N7-C8-C9-N10 178°; hydrogen bond O15-H···N16 2.19 Å	7.28
5	C1-O2-C3-C4 69°; O2-C3-C4-C5 -178°; C3-C4-O6-N7 -164°; C4-O6-N7-C8 -178°; N7-C8-C9-N10 -179°	7.36

COC[C@H](C)O/N=C\c1nsc(CNO)n1

conformer	shape	ΔE (kJ/mol)
1	C1-O2-C3-C4 -176°; O2-C3-C4-C5 -172°; C3-C4-O6-N7 -168°; C4-O6-N7-C8 176°; N7-C8-C9-N10 170°; hydrogen bond O15-H···N16 1.99 Å	0.00
2	C1-O2-C3-C4 79°; O2-C3-C4-C5 46°; C3-C4-O6-N7 -73°; C4-O6-N7-C8 175°; N7-C8-C9-N10 -9°	1.63
3	C1-O2-C3-C4 -180°; O2-C3-C4-C5 -65°; C3-C4-O6-N7 -74°; C4-O6-N7-C8 179°; N7-C8-C9-N10 -172°; hydrogen bond O15-H···N16 2.13 Å	4.67
4	C1-O2-C3-C4 -177°; O2-C3-C4-C5 -66°; C3-C4-O6-N7 -75°; C4-O6-N7-C8 178°; N7-C8-C9-N10 2°	7.44
5	C1-O2-C3-C4 -74°; O2-C3-C4-C5 -56°; C3-C4-O6-N7 -162°; C4-O6-N7-C8 -177°; N7-C8-C9-N10 176°; hydrogen bond O15-H···N16 1.98 Å	10.80

CC(=O)SCc1ccc(C(F)(F)F)cc1

conformer	shape	ΔE (kJ/mol)
1	C1-C2-S4-C5 -175°; C2-S4-C5-C6 86°; S4-C5-C6-C7 -99°; C8-C9-C10-F11 -153°	0.00
2	C1-C2-S4-C5 174°; C2-S4-C5-C6 -83°; S4-C5-C6-C7 -77°; C8-C9-C10-F11 -92°	0.15
3	C1-C2-S4-C5 -179°; C2-S4-C5-C6 -91°; S4-C5-C6-C7 91°; C8-C9-C10-F11 -105°	0.78
4	C1-C2-S4-C5 178°; C2-S4-C5-C6 -175°; S4-C5-C6-C7 -93°; C8-C9-C10-F11 34°	5.06
5	C1-C2-S4-C5 -177°; C2-S4-C5-C6 178°; S4-C5-C6-C7 92°; C8-C9-C10-F11 -79°	5.40